## Calculated reaction enthalpies from bond strengths (gas phase, 298.15 K, bond dissociation enthalpies in kcal/mol, from a machine-learned potential, ±0.6 kcal/mol)

C=CC(NC(C)=O)SC=CN(C)C + methane, C -> C=CC(NC(C)=O)SC=CC + dimethylamine, CNC; broken C-N in C=CC(NC(C)=O)SC=CN(C)C 96.4, C-H in methane, C 104.7; formed C-C in C=CC(NC(C)=O)SC=CC 101.6, N-H in dimethylamine, CNC 93.8; ΔH 201.1 - 195.4 = 5.7 kcal/mol